Bond lengths and angles (computed, gas phase, atoms numbered as in the SMILES, hydrogens last):

CN(C)c1cnc(N)n1C(N)=O

bond	length (Å)
C1-N2	1.458
N2-C3	1.468
N2-C4	1.410
C4:C5	1.354
C5:N6	1.388
N6:C7	1.302
C7-N8	1.361
C7:N9	1.395
N9-C10	1.411
C10-N11	1.347
C10=O12	1.217
N9:C4	1.420

angle	value (degrees)
C1-N2-C3	110.7
C1-N2-C4	111.9
C3-N2-C4	111.6
N2-C4-C5	132.6
N2-C4-N9	121.9
C5-C4-N9	105.5
C4-C5-N6	111.5
C5-N6-C7	105.5
N6-C7-N8	125.1
N6-C7-N9	112.6
N8-C7-N9	122.2
C7-N9-C10	123.9
C7-N9-C4	104.9
C10-N9-C4	129.4

CN(C)c1cnc(/N=N/[C@H]2NCCCN2C)cn1

bond	length (Å)
C1-N2	1.452
N2-C3	1.447
N2-C4	1.367
C4:C5	1.416
C5:N6	1.321
N6:C7	1.333
C7-N8	1.424
N8=N9	1.246
N9-C10	1.479
C10-N11	1.449
N11-C12	1.465
C12-C13	1.520
C13-C14	1.526
C14-N15	1.465
N15-C16	1.456
C7:C17	1.391
C17:N18	1.329
N18:C4	1.340
N15-C10	1.440

angle	value (degrees)
C1-N2-C3	116.8
C1-N2-C4	118.4
C3-N2-C4	118.9
N2-C4-C5	122.2
N2-C4-N18	117.7
C5-C4-N18	120.2
C4-C5-N6	122.0
C5-N6-C7	117.2
N6-C7-N8	114.9
N6-C7-C17	121.3
N8-C7-C17	123.7
C7-N8-N9	113.4
N8-N9-C10	111.1
N9-C10-N11	110.3

CN(C)c1cnc(NC(=O)N[C@H]2CCCCNC2)s1

bond	length (Å)
C1-N2	1.456
N2-C3	1.450
N2-C4	1.391
C4:C5	1.360
C5:N6	1.387
N6:C7	1.294
C7-N8	1.374
N8-C9	1.407
C9=O10	1.219
C9-N11	1.344
N11-C12	1.455
C12-C13	1.529
C13-C14	1.528
C14-C15	1.528
C15-C16	1.521
C16-N17	1.461
N17-C18	1.455
C7:S19	1.745
S19:C4	1.748
C18-C12	1.530

angle	value (degrees)
C1-N2-C3	112.7
C1-N2-C4	114.9
C3-N2-C4	113.2
N2-C4-C5	130.1
N2-C4-S19	120.5
C5-C4-S19	109.2
C4-C5-N6	116.1
C5-N6-C7	110.7
N6-C7-N8	125.9
N6-C7-S19	115.2
N8-C7-S19	118.8
C7-N8-C9	129.3
N8-C9-O10	118.6
N8-C9-N11	115.8

CN(C)c1cnc(O)cc1Cl

bond	length (Å)
C1-N2	1.459
N2-C3	1.450
N2-C4	1.410
C4:C5	1.390
C5:N6	1.342
N6:C7	1.317
C7-O8	1.350
C7:C9	1.395
C9:C10	1.378
C10-Cl11	1.723
C10:C4	1.408

angle	value (degrees)
C1-N2-C3	110.7
C1-N2-C4	113.7
C3-N2-C4	115.2
N2-C4-C5	123.5
N2-C4-C10	121.0
C5-C4-C10	115.5
C4-C5-N6	124.8
C5-N6-C7	117.5
N6-C7-O8	118.0
N6-C7-C9	124.0
O8-C7-C9	118.1
C7-C9-C10	117.4
C9-C10-Cl11	118.5
C9-C10-C4	120.9

CN(C)c1cnc(P(C)C)[nH]1

bond	length (Å)
C1-N2	1.458
N2-C3	1.452
N2-C4	1.396
C4:C5	1.375
C5:N6	1.378
N6:C7	1.315
C7-P8	1.817
P8-C9	1.835
P8-C10	1.835
C7:N11	1.372
N11:C4	1.370

angle	value (degrees)
C1-N2-C3	111.4
C1-N2-C4	113.9
C3-N2-C4	112.2
N2-C4-C5	133.0
N2-C4-N11	121.8
C5-C4-N11	105.1
C4-C5-N6	110.3
C5-N6-C7	106.1
N6-C7-P8	127.8
N6-C7-N11	110.6
P8-C7-N11	121.6
C7-P8-C9	98.7
C7-P8-C10	98.6
C9-P8-C10	99.1

CN(C)c1cnc(P(C)C)nc1NO

bond	length (Å)
C1-N2	1.464
N2-C3	1.452
N2-C4	1.410
C4:C5	1.378
C5:N6	1.351
N6:C7	1.323
C7-P8	1.832
P8-C9	1.830
P8-C10	1.837
C7:N11	1.350
N11:C12	1.322
C12-N13	1.374
N13-O14	1.408
C12:C4	1.416

angle	value (degrees)
C1-N2-C3	110.7
C1-N2-C4	113.2
C3-N2-C4	114.6
N2-C4-C5	126.2
N2-C4-C12	119.0
C5-C4-C12	114.7
C4-C5-N6	123.5
C5-N6-C7	116.6
N6-C7-P8	119.0
N6-C7-N11	125.2
P8-C7-N11	115.6
C7-P8-C9	99.7
C7-P8-C10	98.9
C9-P8-C10	100.4